Calculated bond strengths (gas phase, 298.15 K, ±0.5 kcal/mol)

FCO[SiH3]

bond	radicals formed	bond dissociation enthalpy (kcal/mol)
Si-H	FCO[SiH2] + [H]	93.3
C-H	F[CH]O[SiH3] + [H]	98.0
C-O	[CH2]F + [O][SiH3]	103.9
O-Si	[O]CF + [SiH3]	109.7
C-F	[F] + [CH2]O[SiH3]	116.0

F[SiH2]OCOC(F)(F)F

bond	radicals formed	bond dissociation enthalpy (kcal/mol)
Si-H	F[SiH]OCOC(F)(F)F + [H]	96.3
C-H	F[SiH2]O[CH]OC(F)(F)F + [H]	99.4
C-O	[CH2]O[SiH2]F + [O]C(F)(F)F	99.5
C-O	[O]CO[SiH2]F + F[C](F)F	100.2
C-O	[O][SiH2]F + [CH2]OC(F)(F)F	100.3
O-Si	F[SiH2] + [O]COC(F)(F)F	120.7
C-F	F[SiH2]OCO[C](F)F + [F]	127.7
F-Si	[F] + FC(F)(F)OCO[SiH2]	160.0

Fc1ccc(CO[SiH3])cc1

bond	radicals formed	bond dissociation enthalpy (kcal/mol)
C-O	[CH2]c1ccc(F)cc1 + [O][SiH3]	83.4
C-H	Fc1ccc([CH]O[SiH3])cc1 + [H]	83.8
Si-H	Fc1ccc(CO[SiH2])cc1 + [H]	92.8
C-C	Fc1cc[c]cc1 + [CH2]O[SiH3]	100.4
O-Si	[O]Cc1ccc(F)cc1 + [SiH3]	112.1
C-H	Fc1c[c]c(CO[SiH3])cc1 + [H]	113.1
C-H	Fc1[c]cc(CO[SiH3])cc1 + [H]	115.3
C-F	[F] + [SiH3]OCc1cc[c]cc1	126.6

N#CCO[SiH2]C1CC1

bond	radicals formed	bond dissociation enthalpy (kcal/mol)
C-O	[CH2]C#N + [O][SiH2]C1CC1	85.2
C-H	N#C[CH]O[SiH2]C1CC1 + [H]	88.0
Si-H	N#CCO[SiH]C1CC1 + [H]	94.4
C-Si	N#CCO[SiH2] + [CH]1CC1	100.7
C-H	N#CCO[SiH2][C]1CC1 + [H]	101.6
C-H	N#CCO[SiH2]C1[CH]C1 + [H]	107.4
C-C	[C]#N + [CH2]O[SiH2]C1CC1	114.0
O-Si	N#CC[O] + [SiH2]C1CC1	117.6

N#CCO[SiH2]CF

bond	radicals formed	bond dissociation enthalpy (kcal/mol)
C-O	[CH2]C#N + [O][SiH2]CF	85.3
C-Si	N#CCO[SiH2] + [CH2]F	85.6
C-H	N#C[CH]O[SiH2]CF + [H]	87.8
Si-H	N#CCO[SiH]CF + [H]	93.6
C-H	N#CCO[SiH2][CH]F + [H]	94.8
C-F	[CH2][SiH2]OCC#N + [F]	103.2
C-C	[C]#N + [CH2]O[SiH2]CF	113.6
O-Si	N#CC[O] + FC[SiH2]	116.1

N#CC[SiH2]OCC1CO1

bond	radicals formed	bond dissociation enthalpy (kcal/mol)
C-Si	[CH2]C#N + [SiH2]OCC1CO1	87.4
C-H	N#C[CH][SiH2]OCC1CO1 + [H]	93.6
Si-H	N#CC[SiH]OCC1CO1 + [H]	94.5
C-H	N#CC[SiH2]O[CH]C1CO1 + [H]	94.5
C-C	[CH2]O[SiH2]CC#N + [CH]1CO1	96.1
C-O	N#CC[SiH2][O] + [CH2]C1CO1	96.9
C-H	N#CC[SiH2]OC[C]1CO1 + [H]	103.1
C-H	N#CC[SiH2]OCC1[CH]O1 + [H]	104.4
O-Si	N#CC[SiH2] + [O]CC1CO1	119.4
C-C	[C]#N + [CH2][SiH2]OCC1CO1	121.0

N#C[SiH2]OCB(O)O

bond	radicals formed	bond dissociation enthalpy (kcal/mol)
C-H	N#C[SiH2]O[CH]B(O)O + [H]	90.9
Si-H	N#C[SiH]OCB(O)O + [H]	93.5
C-O	N#C[SiH2][O] + [CH2]B(O)O	93.9
C-B	[CH2]O[SiH2]C#N + O[B]O	101.9
O-Si	N#C[SiH2] + [O]CB(O)O	112.3
O-H	N#C[SiH2]OCB([O])O + [H]	117.2
C-Si	[C]#N + OB(O)CO[SiH2]	124.0
B-O	N#C[SiH2]OC[B]O + [OH]	150.9

N#C[SiH2]OCC=O

bond	radicals formed	bond dissociation enthalpy (kcal/mol)
C-C	[CH2]O[SiH2]C#N + [CH]=O	81.6
C-H	N#C[SiH2]O[CH]C=O + [H]	82.1
C-O	N#C[SiH2][O] + [CH2]C=O	91.1
C-H	N#C[SiH2]OC[C]=O + [H]	91.1
Si-H	N#C[SiH]OCC=O + [H]	92.3
O-Si	N#C[SiH2] + [O]CC=O	116.3
C-Si	[C]#N + O=CCO[SiH2]	124.5